Reaction enthalpies from bond strengths, calculated (isolated molecules, 298.15 K, bond dissociation enthalpies in kcal/mol, ±0.5 kcal/mol)

CC(C)(CN)CC=O + S -> CS + CC(CN)CC=O
Broken: C-C in CC(C)(CN)CC=O 86.7, S-H in S 90.9
Formed: C-S in CS 74.4, C-H in CC(CN)CC=O 97.1
ΔH = 177.6 - 171.5 = 6.1 kcal/mol